Cube of single atoms of S and Zn, Zn11S8, calculated:

Start (Å):
Zn -0.10 0.00 0.06
Zn 2.11 -0.15 -0.02
Zn 4.49 -0.02 -0.12
S 4.62 1.99 -0.08
Zn 4.64 4.22 -0.08
Zn 3.04 4.78 0.05
S 0.74 4.69 -0.02
S 0.02 3.26 -0.12
S -0.08 -0.07 3.52
S 3.26 0.01 4.74
Zn 4.63 0.74 4.61
Zn 4.72 3.03 4.69
S 4.18 4.61 4.77
Zn 2.03 4.67 4.77
Zn 0.01 4.57 4.69
S 0.04 2.16 4.71
Zn 4.61 0.06 2.51
S 4.70 4.76 2.33
Zn -0.06 4.68 2.33

Relaxed: Zn11S8
Energy released: 782 kcal/mol, ±2%

Heated to 2200 K, 1.5 ps at each temperature: 2 Zn5S4 and Zn


Ladder of single atoms of F and Li, Li7F9:

Start (Å):
Li (0.13, 1.68, 0.09); F (0.05, 3.26, -0.10); Li (0.05, 4.97, 0.06); Li (0.03, 6.77, -0.05); F (0.09, 8.40, 0.05); F (0.01, 10.11, 0.01); F (3.45, -0.04, 0.00); Li (3.50, 1.70, -0.07); F (3.56, 3.23, 0.10); F (3.46, 5.08, -0.03); F (3.52, 6.68, 0.01); F (3.59, 8.39, -0.05); Li (3.49, 10.01, 0.03); Li (1.69, 1.85, 0.00); Li (1.71, 5.28, -0.06); F (1.80, 8.60, -0.09)

Relaxed: Li7F9
Energy released: 672 kcal/mol, ±2%

Relaxed positions (Å):
Li (1.18, 1.89, 0.89); F (0.73, 3.22, -0.11); Li (0.16, 4.99, -0.09); Li (-0.67, 7.69, -0.06); F (0.63, 8.36, -1.19); F (0.83, 8.43, 0.70); F (2.79, 1.52, 1.23); Li (4.09, 2.51, 0.79); F (1.86, 5.64, -0.54); F (3.93, 3.89, -0.23); F (3.70, 7.22, 0.82); F (3.93, 7.35, -1.06); Li (2.15, 7.55, -0.36); Li (2.22, 3.92, -0.78); Li (3.75, 5.72, -0.22); F (-1.14, 6.07, 0.12)

Heated to 2200 K, 1.5 ps at each temperature: Li7F7 and 2 F


Snake of single atoms of C, C12:

Start (Å):
C (0.06, 0.02, 0.06); C (0.71, 1.16, 0.02); C (1.71, 1.56, 0.02); C (2.61, 0.95, 0.05); C (3.31, -0.17, -0.04); C (3.93, -1.18, -0.01); C (5.07, -1.77, 0.07); C (5.81, -0.78, 0.00); C (6.55, 0.45, 0.00); C (7.31, 1.37, -0.05); C (8.35, 1.53, 0.01); C (9.00, 0.50, -0.04)

Relaxed: C12
Energy released: 392 kcal/mol, ±2%


Snake of single atoms of Mg and O, Mg6O6:

Start (Å):
O -0.08 0.02 0.03
Mg 1.14 1.84 0.02
O 2.72 2.76 0.00
Mg 4.27 1.56 0.07
O 5.39 -0.34 0.07
Mg 6.57 -2.01 0.08
O 8.33 -2.72 -0.06
Mg 9.64 -1.23 -0.10
O 10.78 0.60 -0.06
Mg 12.01 2.22 0.01
O 13.83 2.58 -0.16
Mg 15.10 0.84 0.02

Relaxed: Mg6O6
Energy released: 6.0 eV, ±2%

Relaxed positions (Å):
O (-2.39, 0.76, 0.02); Mg (-0.54, 0.56, 0.06); O (1.23, 0.39, 0.09); Mg (3.02, 0.30, 0.08); O (4.80, 0.23, 0.07); Mg (6.59, 0.23, 0.04); O (8.38, 0.25, -0.00); Mg (10.16, 0.37, -0.06); O (11.94, 0.51, -0.11); Mg (13.72, 0.66, -0.10); O (15.51, 0.83, -0.09); Mg (17.28, 1.02, -0.07)


Stick-man of single atoms of Br and K, K9Br9:

Start (Å):
K 1.50 2.64 0.06
Br -1.53 2.56 -0.12
K -2.95 -0.07 0.00
Br -1.51 -2.56 -0.00
K 1.48 -2.59 -0.03
Br -0.14 -6.06 -0.11
K 0.09 -9.14 0.04
Br 0.02 -12.04 -0.04
K -7.21 -4.97 -0.05
Br -4.34 -5.45 -0.11
K 4.23 -5.53 -0.02
Br 7.09 -4.95 0.07
K -4.98 -20.28 -0.14
Br -3.63 -17.81 0.06
K -2.25 -15.58 0.04
Br 2.21 -15.50 0.09
K 3.50 -17.77 -0.11
Br 5.01 -20.22 0.01

Relaxed: K9Br9
Energy released: 1047 kJ/mol, ±2%


Stick-man of single atoms of C, C20:

Start (Å):
C 1.38 -0.13 -0.01
C 0.75 1.13 0.10
C -0.67 1.16 0.08
C -1.38 0.02 -0.01
C -0.75 -1.23 -0.07
C 0.65 -1.15 0.01
C -0.05 -2.85 -0.03
C -0.07 -4.15 0.03
C 0.03 -5.58 0.02
C -3.27 -0.74 -0.00
C -2.29 -1.41 -0.11
C 1.03 -2.24 -0.06
C 2.12 -1.58 0.04
C 3.22 -0.86 -0.04
C -2.41 -9.27 0.03
C -1.67 -8.31 -0.05
C -0.97 -7.17 -0.04
C 1.00 -7.13 -0.01
C 1.58 -8.29 0.03
C 2.16 -9.31 0.04

Relaxed: C20
Energy released: 482 kcal/mol, ±2%

Relaxed positions (Å):
C 1.50 -0.10 0.04
C 0.85 1.09 0.03
C -0.41 1.27 0.02
C -1.27 0.25 0.00
C -0.76 -1.05 0.01
C 0.58 -1.30 0.02
C 0.99 -3.81 0.02
C 0.56 -4.95 0.01
C 0.08 -6.27 -0.01
C -3.39 -0.52 -0.03
C -2.18 -0.98 -0.01
C 1.44 -2.50 0.03
C 2.76 -1.97 0.04
C 2.80 -0.70 0.05
C -3.54 -7.81 -0.09
C -2.35 -7.27 -0.06
C -1.23 -6.69 -0.04
C 0.81 -7.43 -0.01
C 1.30 -8.60 -0.01
C 1.86 -9.78 -0.02